Isomers, computed (gas phase, 298.15 K, from a machine-learned potential, ±0.2 kcal/mol):

**C18H34N2Si**

{"isomer": "C#C[C@]1(N(C)C)CC[C@H]2CC[C@H]([Si](C)(C)C)[C@H]2[C@@H]1N(C)C", "delta_h_relative_to_the_lowest_isomer_listed_kcal_per_mol": 0.0}
{"isomer": "C#C[C@]1(N(C)C)CC[C@H]2CC[C@@H]([Si](C)(C)C)[C@H]2[C@@H]1N(C)C", "delta_h_relative_to_the_lowest_isomer_listed_kcal_per_mol": 1.0}
{"isomer": "C#C[C@]1(N(C)C)CC[C@H]2CC[C@H]([Si](C)(C)C)[C@@H]2[C@H]1N(C)C", "delta_h_relative_to_the_lowest_isomer_listed_kcal_per_mol": 5.8}
{"isomer": "C#C[C@]1(N(C)C)CC[C@H]2CC[C@H]([Si](C)(C)C)[C@H]2[C@H]1N(C)C", "delta_h_relative_to_the_lowest_isomer_listed_kcal_per_mol": 7.1}

**C8H13NO3**

{"isomer": "CO/C(CCC(C)=O)=N/CC=O", "delta_h_relative_to_the_lowest_isomer_listed_kcal_per_mol": 0.0}
{"isomer": "CO/C(CCC(C)=O)=N\\CC=O", "delta_h_relative_to_the_lowest_isomer_listed_kcal_per_mol": 2.9}

**C17H26F2N2O3**

{"isomer": "CN[C@H](C[C@@H](Cc1ccco1)C(F)F)[C@H]1CCN[C@@](C=O)(OC)C1", "delta_h_relative_to_the_lowest_isomer_listed_kcal_per_mol": 0.0}
{"isomer": "CN[C@H](C[C@H](Cc1ccco1)C(F)F)[C@@H]1CCN[C@@](C=O)(OC)C1", "delta_h_relative_to_the_lowest_isomer_listed_kcal_per_mol": 0.7}
{"isomer": "CN[C@H](C[C@H](Cc1ccco1)C(F)F)[C@H]1CCN[C@@](C=O)(OC)C1", "delta_h_relative_to_the_lowest_isomer_listed_kcal_per_mol": 1.4}
{"isomer": "CN[C@H](C[C@H](Cc1ccco1)C(F)F)[C@H]1CCN[C@](C=O)(OC)C1", "delta_h_relative_to_the_lowest_isomer_listed_kcal_per_mol": 4.9}

**C8H10O6**

{"isomer": "COC(=O)COC(=O)/C=C/CC(=O)O", "delta_h_relative_to_the_lowest_isomer_listed_kcal_per_mol": 0.0}
{"isomer": "COC(=O)COC(=O)/C=C\\CC(=O)O", "delta_h_relative_to_the_lowest_isomer_listed_kcal_per_mol": 0.1}

**C7H13NO2**

{"isomer": "C/N=C(\\CCC(C)=O)OC", "delta_h_relative_to_the_lowest_isomer_listed_kcal_per_mol": 0.0}
{"isomer": "C/N=C(/CCC(C)=O)OC", "delta_h_relative_to_the_lowest_isomer_listed_kcal_per_mol": 2.0}

**C8H11NO**

{"isomer": "C=C(C)[C@H](O)/C=C/CC#N", "delta_h_relative_to_the_lowest_isomer_listed_kcal_per_mol": 0.0}
{"isomer": "C=C(C)[C@H](O)/C=C\\CC#N", "delta_h_relative_to_the_lowest_isomer_listed_kcal_per_mol": 2.6}